Tautomers, computed (isolated molecules, 298.15 K, ±0.4 kcal/mol):

{"tautomer_a": "C=C(O)OCC1CCC1", "tautomer_b": "CC(=O)OCC1CCC1", "delta_h_a_to_b_kcal_per_mol": -25.5, "delta_g_a_to_b_kcal_per_mol": -26.0, "b_at_equilibrium": ">99"}